**Calculated conformers (gas phase, atoms numbered as in the SMILES, hydrogens last, from a machine-learned potential, ±0.1 kcal/mol)**

O=CC1=C[C@@H]2C=CC[C@H]1C2

| conformer | shape | energy above the lowest (kcal/mol) |
| --- | --- | --- |
| 1 | O1-C2-C3-C4 174° | 0.00 |
| 2 | O1-C2-C3-C4 -7° | 3.11 |

OCC1=C[C@@H]2C=CC[C@H]1C2

| conformer | shape | energy above the lowest (kcal/mol) |
| --- | --- | --- |
| 1 | H11-O1-C2-C3 55°; O1-C2-C3-C4 -122° | 0.00 |
| 2 | H11-O1-C2-C3 -59°; O1-C2-C3-C4 113° | 0.28 |
| 3 | H11-O1-C2-C3 -53°; O1-C2-C3-C4 -7° | 0.66 |
| 4 | H11-O1-C2-C3 -173°; O1-C2-C3-C4 -129° | 1.14 |
| 5 | H11-O1-C2-C3 -179°; O1-C2-C3-C4 -1° | 1.44 |

Br[C@@H]1C=CCOO1

| conformer | shape | energy above the lowest (kcal/mol) |
| --- | --- | --- |
| 1 | differs in other angles | 0.00 |
| 2 | differs in other angles | 2.62 |

C1=C[C@@H](C2CC2)OOC1

| conformer | shape | energy above the lowest (kcal/mol) |
| --- | --- | --- |
| 1 | C2-C3-C4-C5 -89° | 0.00 |
| 2 | C2-C3-C4-C5 -86° | 0.58 |
| 3 | C2-C3-C4-C5 -40° | 1.22 |
| 4 | C2-C3-C4-C5 -35° | 1.37 |

C1=C[C@@H](C2CCC2)OOC1

| conformer | shape | energy above the lowest (kcal/mol) |
| --- | --- | --- |
| 1 | C2-C3-C4-C5 -173° | 0.00 |
| 2 | C2-C3-C4-C5 -171° | 0.32 |
| 3 | C2-C3-C4-C5 64° | 0.34 |
| 4 | C2-C3-C4-C5 69° | 0.94 |
| 5 | C2-C3-C4-C5 175° | 1.05 |

C1=C[C@@H](Cc2ccccc2)OOC1

| conformer | shape | energy above the lowest (kcal/mol) |
| --- | --- | --- |
| 1 | C2-C3-C4-C5 -67°; C3-C4-C5-C6 105° | 0.00 |
| 2 | C2-C3-C4-C5 50°; C3-C4-C5-C6 75° | 0.62 |
| 3 | C2-C3-C4-C5 -171°; C3-C4-C5-C6 99° | 0.81 |
| 4 | C2-C3-C4-C5 59°; C3-C4-C5-C6 95° | 2.15 |